Calculated effects of one substituent (isolated molecules, 298.15 K, ±2 kJ/mol)

Bond dissociation enthalpy

| substituent | molecule | product | bond dissociation enthalpy (kJ/mol) |
| --- | --- | --- | --- |
| mercapto | CS(=O)(=O)c1cc2ccc(S)cc2o1 | CS(=O)(=O)c1cc2c[c]c(S)cc2o1 + [H] | 475.3 |
| amino | CS(=O)(=O)c1cc2ccc(N)cc2o1 | CS(=O)(=O)c1cc2c[c]c(N)cc2o1 + [H] | 476.9 |
| hydroxy | CS(=O)(=O)c1cc2ccc(O)cc2o1 | CS(=O)(=O)c1cc2c[c]c(O)cc2o1 + [H] | 477.1 |
| trifluoromethyl | CS(=O)(=O)c1cc2ccc(C(F)(F)F)cc2o1 | CS(=O)(=O)c1cc2c[c]c(C(F)(F)F)cc2o1 + [H] | 480.8 |
| cyano | CS(=O)(=O)c1cc2ccc(C#N)cc2o1 | CS(=O)(=O)c1cc2c[c]c(C#N)cc2o1 + [H] | 482.5 |

| substituent | molecule | product | bond dissociation enthalpy (kJ/mol) |
| --- | --- | --- | --- |
| ethyl | CCCNC(=O)CC#N | CCC[N]C(=O)CC#N + [H] | 460.6 |
| phenyl | N#CCC(=O)NCc1ccccc1 | N#CCC(=O)[N]Cc1ccccc1 + [H] | 462.7 |
| ethynyl | C#CCNC(=O)CC#N | C#CC[N]C(=O)CC#N + [H] | 464.7 |
| acetyl | CC(=O)CNC(=O)CC#N | CC(=O)C[N]C(=O)CC#N + [H] | 468.9 |
| nitro | N#CCC(=O)NC[N+](=O)[O-] | N#CCC(=O)[N]C[N+](=O)[O-] + [H] | 471.0 |

Diels-Alder reaction with 1,3-butadiene with C=CC=C

| substituent | molecule | product | reaction enthalpy (kJ/mol) |
| --- | --- | --- | --- |
| 4-methylphenyl | C=CC(OC(=O)Cc1ccc(C)cc1)C1CCC1 | Cc1ccc(CC(=O)OC(C2CC=CCC2)C2CCC2)cc1 | -168.5 |
| benzyl | C=CC(OC(=O)CCc1ccccc1)C1CCC1 | O=C(CCc1ccccc1)OC(C1CC=CCC1)C1CCC1 | -168.3 |
| cyanomethyl | C=CC(OC(=O)CCC#N)C1CCC1 | N#CCCC(=O)OC(C1CC=CCC1)C1CCC1 | -168.2 |
| acetyl | C=CC(OC(=O)CC(C)=O)C1CCC1 | CC(=O)CC(=O)OC(C1CC=CCC1)C1CCC1 | -167.8 |
| phenoxy | C=CC(OC(=O)COc1ccccc1)C1CCC1 | O=C(COc1ccccc1)OC(C1CC=CCC1)C1CCC1 | -165.6 |